Calculated reaction energies (gas phase, 298.15 K, ±0.03 eV)

reaction                                                                              type                                                 reaction enthalpy (eV)  ΔG (eV)  log10 K
CCCSCC(=O)OC + hydrogen peroxide, OO ⇌ CCCS(=O)CC(=O)OC + water, O                    oxidation of the sulfur atom with hydrogen peroxide  -2.212                  -2.173   36.7
Cc1nc(O)co1 + chlorine, ClCl ⇌ Cc1nc(O)c(Cl)o1 + hydrogen chloride, Cl                chlorination of the aromatic ring                    -1.064                  -1.048   17.7
C1CCC2c3[nH]nnc3C(OCc3nnon3)SC2C1 + methane, C ⇌ COC1SC2CCCCC2c2[nH]nnc21 + Cc1nnon1  exchange of groups with methane                      0.028                   -0.116   2.0